## Computed geometry of O=C(O)C/C(O)=C/C(=O)CC1CC1, C9H12O4 (gas phase, Å, at the energy minimum)

25
O=C(O)C/C(O)=C/C(=O)CC1CC1 C9H12O4
O 0.2354 -0.1909 1.6836
C -0.1567 1.8088 0.4309
O 1.2142 -2.2913 0.6050
H -2.6302 1.9844 2.8684
H 0.7191 -4.8694 -3.2920
H -0.8381 1.8549 -0.4237
H 0.8288 -1.6918 1.2953
C 1.2405 -1.5816 -0.5132
H 2.0138 -1.6736 -2.5022
H 0.8638 0.2283 -1.5289
H -1.7796 4.2810 2.2656
C -2.2796 2.1490 1.8621
C 0.8214 -0.2935 -0.5858
H -0.2017 2.3659 2.5459
C -1.7704 3.5194 1.5016
C 0.2981 0.3767 0.5879
C 1.7788 -2.3443 -1.6768
H 2.6958 -2.8579 -1.3918
C 0.7909 -3.3668 -2.1879
H -2.8088 1.5947 1.1006
H -1.9636 3.8787 0.5012
C -0.8125 2.3731 1.6552
H 0.7213 2.3965 0.1431
O -0.3880 -3.3784 -1.9701
O 1.4075 -4.2719 -2.9741

Rotational constants (GHz): 2.249, 0.288, 0.281